Deprotonation enthalpies of CS(=O)C=C=CCF, calculated (gas phase, 298.15 K, ±1.9 kJ/mol)

ion formed: atom | deprotonation enthalpy (kJ/mol)
- [CH2-]S(=O)C=C=CCF: C | 1538